# Computed geometry (gas phase, Å, at the energy minimum)

36
C11H16N6O2S
C -0.0327 -1.7031 1.5478
H 3.3279 -2.0370 -2.4022
H -1.4571 1.9576 1.6746
S -0.3325 4.9288 -2.9938
C -0.1393 2.9742 -1.7239
C -0.7886 -0.6213 1.0401
C 0.3445 1.9671 -0.7338
N 0.4958 4.1201 -1.8779
H -4.2140 -0.5965 1.4345
H 2.7430 -2.9257 -0.9868
H 3.2371 0.5882 0.2801
H 4.2951 -0.2273 -0.8857
O -0.2686 0.7804 -0.9440
H 0.2820 -3.2462 2.7701
C -0.0107 -0.2060 -0.0160
H 1.6164 -2.4724 -2.2701
H 1.9434 -0.0822 -1.7241
H -3.1528 -1.9850 1.1740
H -3.3339 -0.7717 -0.0891
C -2.0998 -0.1151 1.5604
C 2.4942 -2.1531 -1.7112
H 3.7115 -1.0973 0.5415
N -1.5000 3.7762 -3.2472
O 1.1589 2.1939 0.1085
N -0.3370 -2.4541 2.6835
N 1.0887 -0.9751 -0.1059
N -1.2580 2.7628 -2.4818
H -2.4328 1.5761 0.2439
H -1.2982 -2.7566 2.7094
C -3.2712 -0.9169 0.9900
H -2.0765 -0.2705 2.6433
C 3.4481 -0.3582 -0.2132
N 1.0877 -1.9162 0.8708
C 2.2346 -0.8386 -0.9944
H -3.2013 1.7240 1.8196
C -2.3038 1.3766 1.3086
SMILES: CC(C)c1c(N)nn(C(C)C)c1OC(=O)c1nnsn1

27
C12H11NO3
C 1.6886 -1.8230 0.2485
C 0.0266 -0.1216 0.7297
H 0.8029 -1.9220 3.5109
C 0.8090 -1.5878 2.4836
H 2.3340 -2.3024 -0.4705
C 1.6563 -2.2331 1.5768
C -2.3853 3.5489 -1.7871
C 3.2801 -3.9079 1.1977
C -1.8213 2.5565 -0.8598
O -1.7412 3.6129 -3.0536
H -3.1797 2.0562 -3.1923
H -2.6480 4.5036 -1.3482
C 0.8720 -0.7700 -0.1615
H 3.7846 -4.6656 1.7870
H -0.3007 1.3898 -1.8849
H 2.7285 -4.3848 0.3860
O 2.4048 -3.2425 2.0881
C 0.0063 -0.5470 2.0654
C -0.8773 1.5991 -1.0036
N -1.6754 1.5467 1.1135
H 0.9057 -0.4614 -1.1972
C -0.8252 0.9850 0.2840
H -3.8245 3.7663 -3.4453
O -2.3130 2.5526 0.3890
H 4.0166 -3.2189 0.7815
H -0.6451 -0.0468 2.7673
C -3.0796 3.1170 -3.0050
SMILES: COc1ccc(-c2cc([C@@H]3CO3)on2)cc1

23
C6H11NO5
H 0.6752 2.8509 -1.5777
O 0.8059 0.5286 0.2358
N -1.2034 1.5475 -0.1532
C 0.6460 3.7125 -0.9082
H 1.4024 -5.0630 1.1373
O 0.7369 -3.4325 0.1569
O -0.7906 -0.4396 -1.0474
C -0.9282 2.7697 0.5508
H -0.2913 -4.6305 1.5058
C -0.2933 0.5524 -0.2633
H -0.1079 2.5614 1.2393
H 1.0305 -3.6736 2.1966
H -0.3474 -2.2028 -1.9056
C 0.0235 -1.5918 -1.0870
O -0.7958 -2.0988 1.1270
O -0.6212 3.8473 -0.2907
C -0.0798 -2.3736 0.2047
H -1.8159 3.0694 1.1002
H -2.0692 1.4381 -0.6485
H 1.4328 3.5990 -0.1590
C 0.7122 -4.2514 1.3333
H 0.8129 4.6183 -1.4826
H 1.0659 -1.3378 -1.2648
SMILES: COCNC(=O)OCC(=O)OC

20
C6H10N2O2
H -0.0647 2.7284 -2.4994
H 2.2476 1.5305 -0.3983
N 1.1363 -0.3833 1.3781
H -2.6851 -2.5594 0.2761
C -2.1841 -1.7239 0.7548
C 0.0878 -1.0335 1.6811
C 1.6480 -0.4575 0.0107
H -2.5822 -1.5647 1.7569
O -0.6648 0.5596 -0.9921
C 0.2425 2.7215 -1.4561
H 1.1246 -1.1693 -0.6207
C -0.7065 -1.9740 0.8018
H -2.3447 -0.8114 0.1792
H 2.6992 -0.7277 0.0645
O -0.1595 -2.8711 0.1975
H 1.1882 3.2492 -1.3584
N 1.5368 0.8487 -0.5917
C 0.3121 1.2910 -0.9897
H -0.5227 3.2359 -0.8800
H -0.3089 -0.8889 2.6856
SMILES: CC(=O)/C=N\CNC(C)=O

20
C4H10O3S3
O 0.1987 0.7308 1.6824
H 2.4886 -0.7464 1.1587
H -0.9850 0.1134 -2.6791
H -1.3254 -0.9537 0.1970
H -2.0892 2.2643 -2.0929
O -0.4633 -1.2704 2.9880
C -1.2229 1.9285 -1.5214
H -0.6284 2.8097 -1.2684
S 0.2424 -0.6945 1.8826
C -0.3900 -1.4751 0.4043
C 1.9351 -1.1703 1.9900
H 2.0006 -2.2547 2.0019
H -0.5855 -2.5176 0.6558
C -0.4059 0.9904 -2.3948
O -1.7117 1.2972 -0.3608
S 0.6730 -1.5219 -1.0552
H -1.0291 1.3276 0.3233
S 1.0940 0.3997 -1.5490
H -0.0741 1.5025 -3.2992
H 2.2781 -0.7595 2.9370
SMILES: CS(=O)(=O)CSSCCO